Bond dissociation enthalpies, calculated (isolated molecules, 298.15 K, some bonds left out, machine-learned potential, ±2 kJ/mol)

**O=C(O)c1cncc(C2CC2)c1**

bond	radicals formed	bond dissociation enthalpy (kJ/mol)
C-C	O=C(O)c1c[c]cnc1 + [CH]1CC1	477.7
C-H	O=C(O)c1[c]c(C2CC2)cnc1 + [H]	473.2
O-H	[O]C(=O)c1cncc(C2CC2)c1 + [H]	461.2
C-O	O=[C]c1cncc(C2CC2)c1 + [OH]	459.6
C-H	O=C(O)c1[c]ncc(C2CC2)c1 + [H]	454.4
C-H	O=C(O)c1cncc(C2[CH]C2)c1 + [H]	454.1
C-H	O=C(O)c1cn[c]c(C2CC2)c1 + [H]	449.1
C-C	O=[C]O + [c]1cncc(C2CC2)c1	446.5
C-H	O=C(O)c1cncc([C]2CC2)c1 + [H]	412.3

**COC(CCl)(OC)[Si](C)(C)C**

bond	radicals formed	bond dissociation enthalpy (kJ/mol)
C-H	[CH2][Si](C)(C)C(CCl)(OC)OC + [H]	421.5
C-H	COC([CH]Cl)(OC)[Si](C)(C)C + [H]	402.6
C-H	[CH2]OC(CCl)(OC)[Si](C)(C)C + [H]	400.6
C-Si	COC(CCl)(OC)[Si](C)C + [CH3]	386.2
C-Cl	[CH2]C(OC)(OC)[Si](C)(C)C + [Cl]	342.5
C-C	CO[C](OC)[Si](C)(C)C + [CH2]Cl	330.0
C-Si	CO[C](CCl)OC + C[Si](C)C	321.7
C-O	C[O] + CO[C](CCl)[Si](C)(C)C	321.0
C-O	[CH3] + COC([O])(CCl)[Si](C)(C)C	279.5

**[O-][O+]=Cc1ccc(C(F)(F)F)cc1**

bond	radicals formed	bond dissociation enthalpy (kJ/mol)
C-H	[O-][O+]=Cc1c[c]c(C(F)(F)F)cc1 + [H]	479.0
C-H	[O-][O+]=Cc1[c]cc(C(F)(F)F)cc1 + [H]	464.2
C-F	[O-][O+]=Cc1ccc([C](F)F)cc1 + [F]	463.1
C-H	[O-][O+]=[C]c1ccc(C(F)(F)F)cc1 + [H]	458.9
C-C	[O-][O+]=Cc1cc[c]cc1 + F[C](F)F	456.0

**C=CC1(S(C)(=O)=O)C(Sc2nsc(SC)n2)CC1C(C)(C)C**

bond	radicals formed	bond dissociation enthalpy (kJ/mol)
C-H	[CH]=CC1(S(C)(=O)=O)C(Sc2nsc(SC)n2)CC1C(C)(C)C + [H]	469.5
C-H	C=[C]C1(S(C)(=O)=O)C(Sc2nsc(SC)n2)CC1C(C)(C)C + [H]	446.3
C-H	[CH2]S(=O)(=O)C1(C=C)C(Sc2nsc(SC)n2)CC1C(C)(C)C + [H]	441.4
C-H	[CH2]C(C)(C)C1CC(Sc2nsc(SC)n2)C1(C=C)S(C)(=O)=O + [H]	431.2
C-H	C=CC1(S(C)(=O)=O)C(Sc2nsc(SC)n2)[CH]C1C(C)(C)C + [H]	420.0
C-C	[CH]=C + CSc1nc(SC2CC(C(C)(C)C)[C]2S(C)(=O)=O)ns1	415.1
C-H	[CH2]Sc1nc(SC2CC(C(C)(C)C)C2(C=C)S(C)(=O)=O)ns1 + [H]	407.9
C-H	C=CC1(S(C)(=O)=O)[C](Sc2nsc(SC)n2)CC1C(C)(C)C + [H]	406.6
C-H	C=CC1(S(C)(=O)=O)[C](C(C)(C)C)CC1Sc1nsc(SC)n1 + [H]	397.7
C-S	C=CC1(S(C)(=O)=O)C(Sc2n[c]sn2)CC1C(C)(C)C + C[S]	381.8
C-S	C=CC1(S(C)(=O)=O)C([S])CC1C(C)(C)C + CSc1n[c]ns1	377.8
C-C	C=CC1(S(C)(=O)=O)C(Sc2nsc(SC)n2)CC1[C](C)C + [CH3]	355.0
C-C	C=CC1(S(C)(=O)=O)[CH]CC1Sc1nsc(SC)n1 + C[C](C)C	351.5
C-S	C=CC1(S(C)(=O)=O)[CH]CC1C(C)(C)C + CSc1nc([S])ns1	311.6
C-S	C=CC1(S(C)(=O)=O)C(Sc2nsc([S])n2)CC1C(C)(C)C + [CH3]	310.8
C-S	C=CC1([S](=O)=O)C(Sc2nsc(SC)n2)CC1C(C)(C)C + [CH3]	299.3
C-S	C=C[C]1C(Sc2nsc(SC)n2)CC1C(C)(C)C + C[S](=O)=O	235.5

**CN(C)c1cc(C(C)(C)C)no1**

bond	radicals formed	bond dissociation enthalpy (kJ/mol)
C-H	CN(C)c1[c]c(C(C)(C)C)no1 + [H]	504.6
C-N	C[N]C + CC(C)(C)c1c[c]on1	439.5
C-C	CN(C)c1c[c]no1 + C[C](C)C	439.4
C-H	[CH2]C(C)(C)c1cc(N(C)C)on1 + [H]	431.1
C-H	[CH2]N(C)c1cc(C(C)(C)C)no1 + [H]	387.9
C-C	C[C](C)c1cc(N(C)C)on1 + [CH3]	326.9
C-N	[CH3] + C[N]c1cc(C(C)(C)C)no1	286.5

**C[Si](C)(C)C1CCCC1C#CN1CCCOC1**

bond	radicals formed	bond dissociation enthalpy (kJ/mol)
C-N	[C]#CC1CCCC1[Si](C)(C)C + C1C[N]COC1	479.6
C-H	C[Si](C)(C)C1CCCC1C#CN1C[CH]COC1 + [H]	425.5
C-C	C[Si](C)(C)C1[CH]CCC1 + [C]#CN1CCCOC1	423.3
C-H	[CH2][Si](C)(C)C1CCCC1C#CN1CCCOC1 + [H]	417.9
C-H	C[Si](C)(C)C1CC[CH]C1C#CN1CCCOC1 + [H]	407.9
C-H	C[Si](C)(C)C1CCCC1C#CN1CC[CH]OC1 + [H]	406.3
C-H	C[Si](C)(C)C1C[CH]CC1C#CN1CCCOC1 + [H]	403.1
C-H	C[Si](C)(C)C1[CH]CCC1C#CN1CCCOC1 + [H]	397.6
C-H	C[Si](C)(C)C1CCCC1C#CN1[CH]OCCC1 + [H]	397.3
C-H	C[Si](C)(C)C1CCCC1C#CN1[CH]CCOC1 + [H]	392.5
C-Si	[CH3] + C[Si](C)C1CCCC1C#CN1CCCOC1	390.5
C-H	C[Si](C)(C)[C]1CCCC1C#CN1CCCOC1 + [H]	385.7
C-Si	C[Si](C)C + C(#CN1CCCOC1)C1[CH]CCC1	362.7
C-H	C[Si](C)(C)C1CCC[C]1C#CN1CCCOC1 + [H]	345.4